Proton affinities of ON=CN1CCCC1 (computed, gas phase, 298.15 K, ±1.9 kJ/mol):

ion formed: atom; proton affinity (kJ/mol)
O[NH+]=CN1CCCC1: N; 952.0
[OH2+]N=CN1CCCC1: O; 822.4